Conformers (calculated, isolated molecules, atoms numbered as in the SMILES, hydrogens last, ±0.1 kcal/mol):

Cc1ccc([C@H](N)Cc2ccc(N)cc2)cc1

conformer: shape | ΔE (kcal/mol)
1: C4-C5-C6-N7 39°; C5-C6-N7-H24 -180°; C5-C6-C8-C9 -176°; C6-C8-C9-C10 79°; C11-C12-N13-H30 27° | 0.00
2: C4-C5-C6-N7 -142°; C5-C6-N7-H24 177°; C5-C6-C8-C9 -63°; C6-C8-C9-C10 -87°; C11-C12-N13-H30 -156° | 0.37
3: C4-C5-C6-N7 28°; C5-C6-N7-H24 50°; C5-C6-C8-C9 65°; C6-C8-C9-C10 -88°; C11-C12-N13-H30 -155° | 0.53
4: C4-C5-C6-N7 -138°; C5-C6-N7-H24 47°; C5-C6-C8-C9 -60°; C6-C8-C9-C10 -85°; C11-C12-N13-H30 -27° | 1.21

Cc1ccc([C@H](N)Cc2ccncc2)cc1

1: C4-C5-C6-N7 37°; C5-C6-N7-H23 60°; C5-C6-C8-C9 -177°; C6-C8-C9-C10 -99° | 0.00
2: C4-C5-C6-N7 41°; C5-C6-N7-H23 58°; C5-C6-C8-C9 -64°; C6-C8-C9-C10 -89° | 0.06
3: C4-C5-C6-N7 43°; C5-C6-N7-H23 58°; C5-C6-C8-C9 -63°; C6-C8-C9-C10 -89° | 0.09
4: C4-C5-C6-N7 -140°; C5-C6-N7-H23 58°; C5-C6-C8-C9 -60°; C6-C8-C9-C10 94° | 0.10
5: C4-C5-C6-N7 27°; C5-C6-N7-H23 -65°; C5-C6-C8-C9 65°; C6-C8-C9-C10 91° | 0.47

Cc1ccc(C[C@H](N)CO)cc1

1: C4-C5-C6-C7 100°; C5-C6-C7-N8 -62°; C6-C7-N8-H21 48°; C6-C7-C9-O10 64°; C7-C9-O10-H25 41°; hydrogen bond O10-H···N8 2.22 Å | 0.00
2: C4-C5-C6-C7 -95°; C5-C6-C7-N8 180°; C6-C7-N8-H21 47°; C6-C7-C9-O10 61°; C7-C9-O10-H25 43°; hydrogen bond O10-H···N8 2.26 Å | 0.38
3: C4-C5-C6-C7 -90°; C5-C6-C7-N8 58°; C6-C7-N8-H21 -49°; C6-C7-C9-O10 -175°; C7-C9-O10-H25 -42°; hydrogen bond O10-H···N8 2.22 Å | 0.75
4: C4-C5-C6-C7 -75°; C5-C6-C7-N8 -66°; C6-C7-N8-H21 46°; C6-C7-C9-O10 174°; C7-C9-O10-H25 -75° | 1.41

Cc1ccc(C[C@H](N)[N+](=O)[O-])cc1

1: C4-C5-C6-C7 88°; C5-C6-C7-N8 58°; C6-C7-N8-H22 -179°; C6-C7-N9-O10 116° | 0.00
2: C4-C5-C6-C7 -93°; C5-C6-C7-N8 179°; C6-C7-N8-H22 -61°; C6-C7-N9-O10 -112° | 1.33
3: C4-C5-C6-C7 -88°; C5-C6-C7-N8 -74°; C6-C7-N8-H22 -64°; C6-C7-N9-O10 -82° | 1.82
4: C4-C5-C6-C7 -80°; C5-C6-C7-N8 -65°; C6-C7-N8-H22 -51°; C6-C7-N9-O10 -95° | 4.34